Computed positions (Å), relaxed molecules. Atoms in the order of the SMILES, hydrogens last

atom	x (Å)	y (Å)	z (Å)
O1	-0.37	-2.10	-1.18
C2	-0.19	-0.96	-0.86
N3	0.43	0.11	-1.43
C4	0.21	1.02	-0.34
Br5	-0.91	2.55	-0.78
C6	-0.53	-0.10	0.40
N7	0.15	-0.61	1.62
O8	-0.56	-1.12	2.47
O9	1.37	-0.50	1.67
H10	0.87	0.24	-2.33
H11	1.10	1.41	0.14
H12	-1.57	0.05	0.62

Bonds of each atom but hydrogen, with their lengths:
O1: C2 1.20
C2: O1 1.20, N3 1.36, C6 1.56
N3: C2 1.36, C4 1.44, H10 1.01
C4: N3 1.44, Br5 1.95, C6 1.53, H11 1.08
Br5: C4 1.95
C6: C2 1.56, C4 1.53, N7 1.49, H12 1.07
N7: C6 1.49, O8 1.22, O9 1.23
O8: N7 1.22
O9: N7 1.23

Double bonds: O1=C2, N7=O8

SMILES: O=C1N[C@@H](Br)[C@@H]1[N+](=O)[O-]

atom	x (Å)	y (Å)	z (Å)
O1	0.19	1.38	2.01
C2	0.05	0.92	0.92
C3	-1.12	1.14	-0.03
Cl4	-0.64	2.54	-1.06
C5	-1.17	-0.14	-0.85
C6	0.31	-0.52	-1.04
C7	1.01	-0.09	0.25
N8	1.17	-1.23	1.21
O9	2.24	-1.35	1.77
O10	0.19	-1.95	1.36
H11	-2.03	1.42	0.49
H12	-1.68	-0.90	-0.26
H13	-1.70	-0.01	-1.79
H14	0.44	-1.58	-1.24
H15	0.74	0.04	-1.87
H16	2.00	0.33	0.12

Bonds of each atom but hydrogen, with their lengths:
O1: C2 1.19
C2: O1 1.19, C3 1.52, C7 1.55
C3: C2 1.52, Cl4 1.80, C5 1.52, H11 1.08
Cl4: C3 1.80
C5: C3 1.52, C6 1.54, H12 1.09, H13 1.09
C6: C5 1.54, C7 1.53, H14 1.09, H15 1.09
C7: C2 1.55, C6 1.53, N8 1.50, H16 1.08
N8: C7 1.50, O9 1.21, O10 1.23
O9: N8 1.21
O10: N8 1.23

Double bonds: O1=C2, N8=O9

SMILES: O=C1[C@@H](Cl)CC[C@@H]1[N+](=O)[O-]

atom	x (Å)	y (Å)	z (Å)
C1	1.68	0.15	1.47
C2	1.02	-0.70	0.38
C3	0.71	-2.04	0.91
N4	0.48	-3.08	1.36
C5	-0.20	-0.05	-0.22
C6	-0.38	0.30	-1.52
C7	-1.64	0.92	-1.75
C8	-2.38	1.02	-0.61
S9	-1.56	0.37	0.74
H10	2.59	-0.33	1.83
H11	1.00	0.29	2.31
H12	1.93	1.13	1.06
H13	1.73	-0.84	-0.44
H14	0.36	0.13	-2.29
H15	-1.98	1.28	-2.72
H16	-3.37	1.44	-0.49

Bonds of each atom but hydrogen, with their lengths:
C1: C2 1.53, H10 1.09, H11 1.09, H12 1.09
C2: C1 1.53, C3 1.47, C5 1.51, H13 1.09
C3: C2 1.47, N4 1.16
N4: C3 1.16
C5: C2 1.51, C6 1.36, S9 1.72
C6: C5 1.36, C7 1.42, H14 1.08
C7: C6 1.42, C8 1.36, H15 1.09
C8: C7 1.36, S9 1.71, H16 1.08
S9: C5 1.72, C8 1.71

Triple bond: C3#N4
Aromatic bonds: C5:C6, C5:S9, C6:C7, C7:C8, C8:S9

SMILES: C[C@@H](C#N)c1cccs1

atom	x (Å)	y (Å)	z (Å)
N1	1.70	2.83	2.20
C2	0.93	2.09	1.30
C3	-0.35	1.65	1.65
C4	-1.08	0.86	0.77
C5	-0.57	0.48	-0.47
C6	-1.35	-0.42	-1.38
C7	-1.35	-1.88	-0.91
C8	0.04	-2.47	-0.78
S9	-0.10	-4.12	-0.08
Cl10	0.86	-2.49	-2.38
C11	0.71	0.92	-0.81
C12	1.45	1.71	0.06
H13	1.16	3.36	2.86
H14	2.40	3.40	1.77
H15	-0.77	1.93	2.60
H16	-2.07	0.54	1.06
H17	-0.94	-0.37	-2.39
H18	-2.39	-0.08	-1.44
H19	-1.94	-2.50	-1.59
H20	-1.82	-1.94	0.08
H21	0.67	-1.85	-0.15
H22	1.21	-4.35	0.02
H23	1.13	0.64	-1.76
H24	2.45	2.04	-0.22

Bonds of each atom but hydrogen, with their lengths:
N1: C2 1.40, H13 1.00, H14 1.00
C2: N1 1.40, C3 1.40, C12 1.40
C3: C2 1.40, C4 1.39, H15 1.08
C4: C3 1.39, C5 1.39, H16 1.08
C5: C4 1.39, C6 1.50, C11 1.40
C6: C5 1.50, C7 1.53, H17 1.09, H18 1.10
C7: C6 1.53, C8 1.52, H19 1.09, H20 1.10
C8: C7 1.52, S9 1.80, Cl10 1.80, H21 1.09
S9: C8 1.80, H22 1.33
Cl10: C8 1.80
C11: C5 1.40, C12 1.39, H23 1.08
C12: C2 1.40, C11 1.39, H24 1.09

Aromatic bonds: C2:C3, C2:C12, C3:C4, C4:C5, C5:C11, C11:C12

SMILES: Nc1ccc(CC[C@@H](S)Cl)cc1

atom	x (Å)	y (Å)	z (Å)
O1	0.16	0.35	2.34
C2	0.22	1.50	1.99
O3	-0.36	2.50	2.67
C4	0.89	1.97	0.74
S5	-0.27	1.94	-0.65
C6	-0.71	0.19	-0.71
C7	0.44	-0.76	-1.00
C8	-0.03	-2.19	-1.08
O9	-0.96	-2.29	-2.15
H10	-0.81	2.09	3.43
H11	1.76	1.34	0.54
H12	1.20	3.01	0.83
H13	-1.46	0.13	-1.50
H14	-1.21	-0.09	0.23
H15	0.92	-0.48	-1.94
H16	1.19	-0.69	-0.20
H17	0.83	-2.85	-1.25
H18	-0.50	-2.48	-0.13
H19	-1.31	-3.18	-2.17

Bonds of each atom but hydrogen, with their lengths:
O1: C2 1.20
C2: O1 1.20, O3 1.34, C4 1.49
O3: C2 1.34, H10 0.97
C4: C2 1.49, S5 1.81, H11 1.09, H12 1.09
S5: C4 1.81, C6 1.81
C6: S5 1.81, C7 1.52, H13 1.09, H14 1.10
C7: C6 1.52, C8 1.51, H15 1.09, H16 1.10
C8: C7 1.51, O9 1.42, H17 1.10, H18 1.10
O9: C8 1.42, H19 0.96

Double bond: O1=C2

SMILES: O=C(O)CSCCCO

atom	x (Å)	y (Å)	z (Å)
C1	2.86	1.24	-2.57
C2	1.72	1.11	-1.90
O3	1.16	-0.10	-1.65
C4	0.18	-0.11	-0.61
C5	-0.65	-1.33	-0.83
C6	-1.97	-1.46	-0.72
C7	-2.98	-0.41	-0.39
N8	-2.62	0.52	0.52
O9	-4.06	-0.41	-0.96
C10	0.92	-0.15	0.72
O11	-0.03	-0.02	1.76
C12	0.57	-0.16	3.04
H13	3.23	2.23	-2.80
H14	3.41	0.38	-2.92
H15	1.15	1.97	-1.55
H16	-0.43	0.80	-0.67
H17	-0.07	-2.20	-1.14
H18	-2.43	-2.41	-0.97
H19	-1.84	0.37	1.14
H20	-3.35	1.16	0.81
H21	1.46	-1.10	0.81
H22	1.64	0.67	0.76
H23	1.33	0.61	3.20
H24	-0.22	-0.05	3.78
H25	1.03	-1.14	3.14

Bonds of each atom but hydrogen, with their lengths:
C1: C2 1.33, H13 1.08, H14 1.08
C2: C1 1.33, O3 1.36, H15 1.09
O3: C2 1.36, C4 1.43
C4: O3 1.43, C5 1.49, C10 1.52, H16 1.10
C5: C4 1.49, C6 1.33, H17 1.09
C6: C5 1.33, C7 1.49, H18 1.08
C7: C6 1.49, N8 1.35, O9 1.22
N8: C7 1.35, H19 1.01, H20 1.01
O9: C7 1.22
C10: C4 1.52, O11 1.41, H21 1.10, H22 1.09
O11: C10 1.41, C12 1.42
C12: O11 1.42, H23 1.09, H24 1.09, H25 1.09

Double bonds: C1=C2, C5=C6, C7=O9

SMILES: C=CO[C@@H](/C=C\C(N)=O)COC